Isomers, calculated (isolated molecules, 298.15 K)

**C6H9NO3 (±0.8 kJ/mol)**

isomer: ΔH relative to the lowest isomer listed (kJ/mol)
CC(=O)[C@H]1COC(=O)[C@@H]1N: 0.0
CC(=O)[C@H]1COC(=O)[C@H]1N: 6.8

**C9H16OS (±0.9 kJ/mol)**

C=C[C@H](C)C[C@H](C=C)[S@](C)=O: 0.0
C=C[C@H](C)C[C@@H](C=C)[S@@](C)=O: 1.5
C=C[C@H](C)C[C@@H](C=C)[S@](C)=O: 4.9
C=C[C@H](C)C[C@H](C=C)[S@@](C)=O: 6.4

**C8H15N3S (±0.9 kJ/mol)**

C[C@H]1CCS[C@@H](C#N)C[C@@H]1NN: 0.0
C[C@H]1CCS[C@H](C#N)C[C@H]1NN: 0.3
C[C@H]1CCS[C@H](C#N)C[C@@H]1NN: 1.5
C[C@H]1CCS[C@@H](C#N)C[C@H]1NN: 3.0

**C18H15N (±1.2 kJ/mol)**

Cc1ccccc1/C=C/c1cccc2ncccc12: 0.0
Cc1ccccc1/C=C\c1cccc2ncccc12: 5.3

**C5H6N2O (±0.8 kJ/mol)**

N/N=C\c1ccco1: 0.0
N/N=C/c1ccco1: 1.1

**C6H3F3O2S (±2 kJ/mol)**

O=C(O)c1cscc1C(F)(F)F: 0.0
O=C(c1cscc1O)C(F)(F)F: 76.5
O=Cc1cscc1OC(F)(F)F: 100.8